Bond lengths and angles (computed, isolated molecules, atoms numbered as in the SMILES, hydrogens last)

**O=C(O)C[C@H]1CCC=C[C@H]1[C@@H]1CO1**

| bond | length (Å) |
| --- | --- |
| O1=C2 | 1.204 |
| C2-O3 | 1.347 |
| C2-C4 | 1.503 |
| C4-C5 | 1.523 |
| C5-C6 | 1.526 |
| C6-C7 | 1.524 |
| C7-C8 | 1.500 |
| C8=C9 | 1.334 |
| C9-C10 | 1.505 |
| C10-C11 | 1.508 |
| C11-C12 | 1.461 |
| C12-O13 | 1.431 |
| C10-C5 | 1.537 |
| O13-C11 | 1.434 |
| O3-H14 | 0.965 |
| C4-H15 | 1.093 |
| C4-H16 | 1.090 |
| C5-H17 | 1.094 |
| C6-H18 | 1.092 |
| C6-H19 | 1.094 |
| C7-H20 | 1.094 |
| C7-H21 | 1.091 |
| C8-H22 | 1.083 |
| C9-H23 | 1.084 |
| C10-H24 | 1.092 |
| C11-H25 | 1.086 |
| C12-H26 | 1.083 |
| C12-H27 | 1.082 |

| angle | value (degrees) |
| --- | --- |
| O1-C2-O3 | 122.4 |
| O1-C2-C4 | 125.9 |
| O3-C2-C4 | 111.6 |
| C2-C4-C5 | 113.6 |
| C4-C5-C6 | 110.8 |
| C4-C5-C10 | 113.0 |
| C6-C5-C10 | 110.5 |
| C5-C6-C7 | 110.9 |
| C6-C7-C8 | 111.7 |
| C7-C8-C9 | 123.4 |
| C8-C9-C10 | 123.9 |
| C9-C10-C11 | 109.1 |
| C9-C10-C5 | 111.1 |
| C11-C10-C5 | 113.2 |

**O=C(O)C[C@H]1CCC=C[C@@H]1[C@H]1CO1**

| bond | length (Å) |
| --- | --- |
| O1=C2 | 1.204 |
| C2-O3 | 1.350 |
| C2-C4 | 1.502 |
| C4-C5 | 1.522 |
| C5-C6 | 1.526 |
| C6-C7 | 1.522 |
| C7-C8 | 1.500 |
| C8=C9 | 1.334 |
| C9-C10 | 1.507 |
| C10-C11 | 1.507 |
| C11-C12 | 1.461 |
| C12-O13 | 1.432 |
| C10-C5 | 1.532 |
| O13-C11 | 1.432 |
| O3-H14 | 0.965 |
| C4-H15 | 1.092 |
| C4-H16 | 1.092 |
| C5-H17 | 1.095 |
| C6-H18 | 1.090 |
| C6-H19 | 1.095 |
| C7-H20 | 1.091 |
| C7-H21 | 1.094 |
| C8-H22 | 1.083 |
| C9-H23 | 1.085 |
| C10-H24 | 1.098 |
| C11-H25 | 1.086 |
| C12-H26 | 1.083 |
| C12-H27 | 1.082 |

| angle | value (degrees) |
| --- | --- |
| O1-C2-O3 | 122.2 |
| O1-C2-C4 | 126.1 |
| O3-C2-C4 | 111.8 |
| C2-C4-C5 | 112.5 |
| C4-C5-C6 | 111.3 |
| C4-C5-C10 | 111.4 |
| C6-C5-C10 | 109.9 |
| C5-C6-C7 | 111.0 |
| C6-C7-C8 | 111.3 |
| C7-C8-C9 | 123.1 |
| C8-C9-C10 | 124.0 |
| C9-C10-C11 | 108.7 |
| C9-C10-C5 | 111.3 |
| C11-C10-C5 | 111.6 |

**O=C(O)C[C@H]1CCC=C[C@H]1O**

| bond | length (Å) |
| --- | --- |
| O1=C2 | 1.210 |
| C2-O3 | 1.344 |
| C2-C4 | 1.499 |
| C4-C5 | 1.535 |
| C5-C6 | 1.523 |
| C6-C7 | 1.522 |
| C7-C8 | 1.499 |
| C8=C9 | 1.334 |
| C9-C10 | 1.499 |
| C10-O11 | 1.424 |
| C10-C5 | 1.536 |
| O3-H12 | 0.966 |
| C4-H13 | 1.088 |
| C4-H14 | 1.089 |
| C5-H15 | 1.096 |
| C6-H16 | 1.091 |
| C6-H17 | 1.093 |
| C7-H18 | 1.095 |
| C7-H19 | 1.091 |
| C8-H20 | 1.083 |
| C9-H21 | 1.082 |
| C10-H22 | 1.095 |
| O11-H23 | 0.965 |

| angle | value (degrees) |
| --- | --- |
| O1-C2-O3 | 121.9 |
| O1-C2-C4 | 125.0 |
| O3-C2-C4 | 113.1 |
| C2-C4-C5 | 111.9 |
| C4-C5-C6 | 109.8 |
| C4-C5-C10 | 112.0 |
| C6-C5-C10 | 110.2 |
| C5-C6-C7 | 110.4 |
| C6-C7-C8 | 111.1 |
| C7-C8-C9 | 123.2 |
| C8-C9-C10 | 123.8 |
| C9-C10-O11 | 107.8 |
| C9-C10-C5 | 111.7 |
| O11-C10-C5 | 112.1 |

**O=C(O)C[C@H]1CCC=C[C@H]1c1ccccc1**

| bond | length (Å) |
| --- | --- |
| O1=C2 | 1.205 |
| C2-O3 | 1.349 |
| C2-C4 | 1.502 |
| C4-C5 | 1.521 |
| C5-C6 | 1.526 |
| C6-C7 | 1.523 |
| C7-C8 | 1.500 |
| C8=C9 | 1.334 |
| C9-C10 | 1.505 |
| C10-C11 | 1.517 |
| C11:C12 | 1.397 |
| C12:C13 | 1.391 |
| C13:C14 | 1.390 |
| C14:C15 | 1.391 |
| C15:C16 | 1.391 |
| C10-C5 | 1.549 |
| C16:C11 | 1.396 |
| O3-H17 | 0.965 |
| C4-H18 | 1.093 |
| C4-H19 | 1.091 |
| C5-H20 | 1.094 |
| C6-H21 | 1.093 |
| C6-H22 | 1.092 |
| C7-H23 | 1.095 |
| C7-H24 | 1.092 |
| C8-H25 | 1.084 |
| C9-H26 | 1.084 |
| C10-H27 | 1.092 |
| C12-H28 | 1.083 |
| C13-H29 | 1.081 |
| C14-H30 | 1.081 |
| C15-H31 | 1.081 |
| C16-H32 | 1.082 |

| angle | value (degrees) |
| --- | --- |
| O1-C2-O3 | 122.2 |
| O1-C2-C4 | 126.3 |
| O3-C2-C4 | 111.5 |
| C2-C4-C5 | 114.3 |
| C4-C5-C6 | 110.0 |
| C4-C5-C10 | 113.5 |
| C6-C5-C10 | 110.9 |
| C5-C6-C7 | 111.1 |
| C6-C7-C8 | 111.6 |
| C7-C8-C9 | 123.4 |
| C8-C9-C10 | 124.5 |
| C9-C10-C11 | 111.4 |
| C9-C10-C5 | 110.6 |
| C11-C10-C5 | 113.6 |

**O=C(O)C[C@H]1CCC=C[C@@H]1c1ccncc1**

| bond | length (Å) |
| --- | --- |
| O1=C2 | 1.203 |
| C2-O3 | 1.349 |
| C2-C4 | 1.503 |
| C4-C5 | 1.520 |
| C5-C6 | 1.525 |
| C6-C7 | 1.522 |
| C7-C8 | 1.500 |
| C8=C9 | 1.334 |
| C9-C10 | 1.509 |
| C10-C11 | 1.509 |
| C11:C12 | 1.390 |
| C12:C13 | 1.391 |
| C13:N14 | 1.334 |
| N14:C15 | 1.337 |
| C15:C16 | 1.388 |
| C10-C5 | 1.537 |
| C16:C11 | 1.394 |
| O3-H17 | 0.966 |
| C4-H18 | 1.093 |
| C4-H19 | 1.092 |
| C5-H20 | 1.094 |
| C6-H21 | 1.090 |
| C6-H22 | 1.095 |
| C7-H23 | 1.091 |
| C7-H24 | 1.094 |
| C8-H25 | 1.083 |
| C9-H26 | 1.084 |
| C10-H27 | 1.097 |
| C12-H28 | 1.082 |
| C13-H29 | 1.083 |
| C15-H30 | 1.082 |
| C16-H31 | 1.082 |

| angle | value (degrees) |
| --- | --- |
| O1-C2-O3 | 122.4 |
| O1-C2-C4 | 126.0 |
| O3-C2-C4 | 111.6 |
| C2-C4-C5 | 112.9 |
| C4-C5-C6 | 111.7 |
| C4-C5-C10 | 110.9 |
| C6-C5-C10 | 109.6 |
| C5-C6-C7 | 110.9 |
| C6-C7-C8 | 111.4 |
| C7-C8-C9 | 123.3 |
| C8-C9-C10 | 123.9 |
| C9-C10-C11 | 110.7 |
| C9-C10-C5 | 110.8 |
| C11-C10-C5 | 111.4 |

**O=C[C@H]1C=CCC[C@H]1C1CC1**

| bond | length (Å) |
| --- | --- |
| O1=C2 | 1.206 |
| C2-C3 | 1.509 |
| C3-C4 | 1.501 |
| C4=C5 | 1.334 |
| C5-C6 | 1.500 |
| C6-C7 | 1.526 |
| C7-C8 | 1.529 |
| C8-C9 | 1.511 |
| C9-C10 | 1.500 |
| C10-C11 | 1.505 |
| C8-C3 | 1.540 |
| C11-C9 | 1.503 |
| C2-H12 | 1.107 |
| C3-H13 | 1.100 |
| C4-H14 | 1.082 |
| C5-H15 | 1.083 |
| C6-H16 | 1.091 |
| C6-H17 | 1.094 |
| C7-H18 | 1.093 |
| C7-H19 | 1.091 |
| C8-H20 | 1.095 |
| C9-H21 | 1.082 |
| C10-H22 | 1.081 |
| C10-H23 | 1.079 |
| C11-H24 | 1.079 |
| C11-H25 | 1.081 |

| angle | value (degrees) |
| --- | --- |
| O1-C2-C3 | 125.3 |
| C2-C3-C4 | 112.8 |
| C2-C3-C8 | 110.5 |
| C4-C3-C8 | 112.0 |
| C3-C4-C5 | 122.8 |
| C4-C5-C6 | 123.5 |
| C5-C6-C7 | 112.0 |
| C6-C7-C8 | 111.3 |
| C7-C8-C9 | 111.9 |
| C7-C8-C3 | 108.2 |
| C9-C8-C3 | 111.4 |
| C8-C9-C10 | 119.1 |
| C8-C9-C11 | 119.9 |
| C10-C9-C11 | 60.2 |